Conformers, computed (gas phase, atoms numbered as in the SMILES, hydrogens last, ±0.1 kcal/mol)

CC(=O)C/C=C\C(=O)C[C@@H]1CO1

conformer: shape | relative energy (kcal/mol)
- 1: C1-C2-C4-C5 -157°; C2-C4-C5-C6 66°; C5-C6-C7-O8 2°; C6-C7-C9-C10 -179°; C7-C9-C10-C11 -95° | 0.00
- 2: C1-C2-C4-C5 -158°; C2-C4-C5-C6 64°; C5-C6-C7-O8 6°; C6-C7-C9-C10 177°; C7-C9-C10-C11 -93° | 0.01
- 3: C1-C2-C4-C5 158°; C2-C4-C5-C6 -67°; C5-C6-C7-O8 -1°; C6-C7-C9-C10 -58°; C7-C9-C10-C11 153° | 0.06
- 4: C1-C2-C4-C5 177°; C2-C4-C5-C6 -168°; C5-C6-C7-O8 -11°; C6-C7-C9-C10 94°; C7-C9-C10-C11 33° | 0.53

CC(=O)C/C=C/C(=O)CN

- 1: C1-C2-C4-C5 -172°; C2-C4-C5-C6 128°; C5-C6-C7-O8 180°; C6-C7-C9-N10 178°; C7-C9-N10-H20 52° | 0.00
- 2: C1-C2-C4-C5 109°; C2-C4-C5-C6 -121°; C5-C6-C7-O8 -179°; C6-C7-C9-N10 179°; C7-C9-N10-H20 57° | 0.61
- 3: C1-C2-C4-C5 48°; C2-C4-C5-C6 115°; C5-C6-C7-O8 2°; C6-C7-C9-N10 -178°; C7-C9-N10-H20 -55° | 0.67
- 4: C1-C2-C4-C5 -172°; C2-C4-C5-C6 129°; C5-C6-C7-O8 179°; C6-C7-C9-N10 -170°; C7-C9-N10-H20 -140°; hydrogen bond N10-H···O8 2.15 Å | 0.74
- 5: C1-C2-C4-C5 78°; C2-C4-C5-C6 -116°; C5-C6-C7-O8 0°; C6-C7-C9-N10 179°; C7-C9-N10-H20 57° | 0.90

CC(=O)C/C=C\C(=O)CN

- 1: C1-C2-C4-C5 -179°; C2-C4-C5-C6 -179°; C5-C6-C7-O8 1°; C6-C7-C9-N10 179°; C7-C9-N10-H20 -60° | 0.00
- 2: C1-C2-C4-C5 -158°; C2-C4-C5-C6 67°; C5-C6-C7-O8 1°; C6-C7-C9-N10 179°; C7-C9-N10-H20 -59° | 0.20
- 3: C1-C2-C4-C5 -84°; C2-C4-C5-C6 103°; C5-C6-C7-O8 -13°; C6-C7-C9-N10 -179°; C7-C9-N10-H20 62° | 0.68

CC(=O)C/C=C\C(=O)C[S@@](C)=O

- 1: C1-C2-C4-C5 161°; C2-C4-C5-C6 -64°; C5-C6-C7-O8 -4°; C6-C7-C9-S10 -64°; C7-C9-S10-C11 -44° | 0.00
- 2: C1-C2-C4-C5 -160°; C2-C4-C5-C6 61°; C5-C6-C7-O8 9°; C6-C7-C9-S10 64°; C7-C9-S10-C11 60° | 0.71
- 3: C1-C2-C4-C5 -161°; C2-C4-C5-C6 59°; C5-C6-C7-O8 17°; C6-C7-C9-S10 -77°; C7-C9-S10-C11 -55° | 1.48
- 4: C1-C2-C4-C5 83°; C2-C4-C5-C6 -107°; C5-C6-C7-O8 23°; C6-C7-C9-S10 -79°; C7-C9-S10-C11 -57° | 1.67